Enthalpies of homolysis, computed (gas phase, 298.15 K, some bonds left out, ±0.02 eV):

COC1CCCC1[N+](=O)[O-]

bond: radicals formed, enthalpy of homolysis (eV)
- C-N: COC1[CH]CCC1 + O=[N+][O-], 2.674
- C-O: methoxy radical (C[O]) + O=[N+]([O-])C1[CH]CCC1, 3.650
- C-O: methyl radical ([CH3]) + [O]C1CCCC1[N+](=O)[O-], 3.680
- C-H: CO[C]1CCCC1[N+](=O)[O-] + hydrogen atom ([H]), 4.064
- C-H: COC1CCC[C]1[N+](=O)[O-] + hydrogen atom ([H]), 4.147
- C-H: [CH2]OC1CCCC1[N+](=O)[O-] + hydrogen atom ([H]), 4.195
- C-H: COC1CC[CH]C1[N+](=O)[O-] + hydrogen atom ([H]), 4.245
- C-H: COC1C[CH]CC1[N+](=O)[O-] + hydrogen atom ([H]), 4.268
- C-H: COC1[CH]CCC1[N+](=O)[O-] + hydrogen atom ([H]), 4.279

COOC1CCCC1

- O-O: methoxy radical (C[O]) + [O]C1CCCC1, 1.652
- C-O: methyl radical ([CH3]) + [O]OC1CCCC1, 2.846
- C-O: CO[O] + [CH]1CCCC1, 2.948
- C-H: COOC1C[CH]CC1 + hydrogen atom ([H]), 4.183
- C-H: COOC1[CH]CCC1 + hydrogen atom ([H]), 4.201

COOC1CCCC1C

- O-O: methoxy radical (C[O]) + CC1CCCC1[O], 1.661
- C-O: methyl radical ([CH3]) + CC1CCCC1O[O], 2.872
- C-O: CO[O] + CC1[CH]CCC1, 2.968
- C-C: COOC1[CH]CCC1 + methyl radical ([CH3]), 3.772
- C-H: COOC1CCC[C]1C + hydrogen atom ([H]), 4.107
- C-H: COOC1C[CH]CC1C + hydrogen atom ([H]), 4.203
- C-H: COOC1CC[CH]C1C + hydrogen atom ([H]), 4.231
- C-H: COOC1[CH]CCC1C + hydrogen atom ([H]), 4.248
- C-H: [CH2]C1CCCC1OOC + hydrogen atom ([H]), 4.412

COOC1CCCC1C#N

- O-O: methoxy radical (C[O]) + N#CC1CCCC1[O], 1.715
- C-O: methyl radical ([CH3]) + N#CC1CCCC1O[O], 2.966
- C-O: CO[O] + N#CC1[CH]CCC1, 3.015
- C-H: COOC1CCC[C]1C#N + hydrogen atom ([H]), 3.914
- C-H: COOC1C[CH]CC1C#N + hydrogen atom ([H]), 4.237
- C-H: COOC1[CH]CCC1C#N + hydrogen atom ([H]), 4.249
- C-H: COOC1CC[CH]C1C#N + hydrogen atom ([H]), 4.278
- C-C: COOC1[CH]CCC1 + [C]#N, 5.147

COOC1CCCC1OC

- O-O: methoxy radical (C[O]) + COC1CCCC1[O], 1.613
- C-O: methyl radical ([CH3]) + COC1CCCC1O[O], 2.889
- C-O: CO[O] + COC1[CH]CCC1, 3.012
- C-O: COOC1CCCC1[O] + methyl radical ([CH3]), 3.623
- C-O: COOC1[CH]CCC1 + methoxy radical (C[O]), 3.671
- C-H: COOC1CCC[C]1OC + hydrogen atom ([H]), 4.051
- C-H: [CH2]OC1CCCC1OOC + hydrogen atom ([H]), 4.147
- C-H: COOC1C[CH]CC1OC + hydrogen atom ([H]), 4.236
- C-H: COOC1[CH]CCC1OC + hydrogen atom ([H]), 4.243
- C-H: COOC1CC[CH]C1OC + hydrogen atom ([H]), 4.319